Computed enthalpies of isomers (gas phase, 298.15 K)

C15H25BrO4S (±0.3 kcal/mol):

isomer: ΔH relative to the lowest isomer listed (kcal/mol)
C=C[C@@H]1CC[C@H](CCO)[C@@H]([C@H](C)[C@H](Br)C(=O)S(C)(=O)=O)C1: 0.0
C=C[C@@H]1CC[C@H](CCO)[C@@H]([C@@H](C)[C@@H](Br)C(=O)S(C)(=O)=O)C1: 0.0
C=C[C@@H]1CC[C@@H](CCO)[C@H]([C@@H](C)[C@@H](Br)C(=O)S(C)(=O)=O)C1: 0.1
C=C[C@@H]1CC[C@H](CCO)[C@@H]([C@@H](C)[C@H](Br)C(=O)S(C)(=O)=O)C1: 1.9

C10H20N2 (±0.2 kcal/mol):

CC(C)(C)[C@@H]1CCC[C@@H]2N[C@@]21N: 0.0
CC(C)(C)[C@@H]1CCC[C@H]2N[C@]21N: 5.0
CC(C)(C)[C@@H]1CCC[C@H]2N[C@@]21N: 35.8
CC(C)(C)[C@@H]1CCC[C@@H]2N[C@]21N: 37.2

C7H13N3O2 (±0.5 kcal/mol):

C=CCCNC(=O)[C@@H](N)C(N)=O: 0.0
C=C(C)[C@@H](N)C(=O)NCC(N)=O: 1.5
NC(=O)[C@@H](N)C(=O)NCC1CC1: 6.4
NC(=O)CNC(=O)[C@@H](N)C1CC1: 9.3
N#CC[C@@H](N)C(=O)NCCCO: 10.2

C5H8ClN (±0.3 kcal/mol):

NC/C=C/C=C\Cl: 0.0
CN(C)C=C=CCl: 24.0

C6H7FN6O (±0.6 kcal/mol):

Cc1c(F)n[nH]c1OCn1cnnn1: 0.0
CNc1nc2nnoc2c(F)c1NN: 6.0

C4H7NO2 (±0.3 kcal/mol):

NC(=O)CCC=O: 0.0
C[C@@H](C=O)C(N)=O: 0.6
C/N=C(\C)C(=O)O: 6.4
N#CC[C@@H](O)CO: 18.2
N#CC(CO)CO: 22.6
N[C@@H](C=O)CC=O: 23.5
C/N=C(/C=O)CO: 35.8
CC(=O)CCN=O: 60.3
CC(=O)[C@@H](C)N=O: 62.1
C[C@@H](CC=O)N=O: 66.2
CC[C@@H](C=O)N=O: 70.2
C[C@@H](N=O)[C@H]1CO1: 90.0

C16H16OS (±0.3 kcal/mol):

C=C[C@@H](Cc1ccccc1)O/C=C\c1cccs1: 0.0
C=C[C@@H](Cc1ccccc1)O/C=C/c1cccs1: 1.4

C11H18O3 (±0.6 kcal/mol):

C=C[C@@H](COC)C[C@H](C=C)OC(C)=O: 0.0
C=C[C@@H](COC)C[C@H](C=C)C(=O)OC: 4.8